Calculated positions (Å), molecules relaxed and distorted. Atoms in the order of the SMILES, hydrogens last

**Nc1ccc(C=C=CCc2ccc(Cl)cc2)cc1**

3.756 eV higher:
atom x y z
N1 2.736 4.313 -0.910
C2 2.233 3.336 -0.049
C3 1.917 2.061 -0.530
C4 1.363 1.107 0.307
C5 1.005 1.010 1.510
C6 0.497 0.407 2.559
C7 0.043 -0.769 2.191
C8 -0.440 -1.909 1.768
C9 -1.849 -2.068 1.247
C10 -1.855 -2.231 -0.253
C11 -1.581 -1.137 -1.074
C12 -1.557 -1.265 -2.456
C13 -1.803 -2.510 -3.024
Cl14 -1.776 -2.680 -4.747
C15 -2.074 -3.615 -2.232
C16 -2.099 -3.466 -0.848
C17 1.422 2.664 2.125
C18 1.978 3.625 1.291
H19 3.243 3.948 -1.698
H20 3.255 5.042 -0.449
H21 2.112 1.820 -1.568
H22 1.133 0.123 -0.081
H23 0.420 0.692 3.603
H24 0.201 -2.784 1.734
H25 -2.431 -1.191 1.526
H26 -2.317 -2.939 1.709
H27 -1.383 -0.171 -0.626
H28 -1.353 -0.415 -3.090
H29 -2.265 -4.573 -2.692
H30 -2.315 -4.325 -0.227
H31 1.232 2.908 3.162
H32 2.214 4.607 1.680

Relaxed:
atom x y z
N1 2.736 4.313 -0.910
C2 2.233 3.336 -0.049
C3 1.917 2.061 -0.530
C4 1.363 1.107 0.307
C5 1.101 1.392 1.651
C6 0.497 0.407 2.559
C7 0.043 -0.769 2.191
C8 -0.440 -1.909 1.768
C9 -1.849 -2.068 1.247
C10 -1.855 -2.231 -0.253
C11 -1.581 -1.137 -1.074
C12 -1.557 -1.265 -2.456
C13 -1.803 -2.510 -3.024
Cl14 -1.776 -2.680 -4.747
C15 -2.074 -3.615 -2.232
C16 -2.099 -3.466 -0.848
C17 1.422 2.664 2.125
C18 1.978 3.625 1.291
H19 3.243 3.948 -1.698
H20 3.255 5.042 -0.449
H21 2.112 1.820 -1.568
H22 1.133 0.123 -0.081
H23 0.420 0.692 3.603
H24 0.201 -2.784 1.734
H25 -2.431 -1.191 1.526
H26 -2.317 -2.939 1.709
H27 -1.383 -0.171 -0.626
H28 -1.353 -0.415 -3.090
H29 -2.265 -4.573 -2.692
H30 -2.315 -4.325 -0.227
H31 1.232 2.908 3.162
H32 2.214 4.607 1.680

**C[S@](=O)C[C@H](CC=O)Cc1ccccc1**

0.581 eV higher:
atom x y z
C1 2.883 -1.372 -2.030
S2 1.225 -1.778 -2.581
O3 0.611 -0.498 -3.023
C4 0.531 -2.189 -0.950
C5 0.283 -0.861 -0.139
C6 0.264 -1.264 1.377
C7 1.642 -1.535 1.905
O8 2.651 -1.499 1.240
C9 -1.193 -0.413 -0.488
C10 -1.440 0.958 0.076
C11 -2.269 1.162 1.177
C12 -2.453 2.437 1.705
C13 -1.806 3.525 1.134
C14 -0.981 3.334 0.029
C15 -0.801 2.061 -0.496
H16 2.846 -0.608 -1.258
H17 3.367 -2.269 -1.649
H18 3.405 -1.005 -2.911
H19 1.267 -2.836 -0.474
H20 -0.369 -2.774 -1.148
H21 0.927 -0.173 -0.329
H22 -0.136 -0.427 1.959
H23 -0.365 -2.124 1.635
H24 1.697 -1.771 2.983
H25 -1.956 -1.111 -0.132
H26 -1.254 -0.374 -1.575
H27 -2.781 0.316 1.621
H28 -3.102 2.578 2.559
H29 -1.948 4.517 1.541
H30 -0.485 4.179 -0.427
H31 -0.167 1.909 -1.361

Relaxed:
atom x y z
C1 2.883 -1.372 -2.030
S2 1.225 -1.778 -2.581
O3 0.611 -0.498 -3.023
C4 0.531 -2.189 -0.950
C5 0.196 -0.955 -0.112
C6 0.264 -1.264 1.377
C7 1.642 -1.535 1.905
O8 2.651 -1.499 1.240
C9 -1.193 -0.413 -0.488
C10 -1.440 0.958 0.076
C11 -2.269 1.162 1.177
C12 -2.453 2.437 1.705
C13 -1.806 3.525 1.134
C14 -0.981 3.334 0.029
C15 -0.801 2.061 -0.496
H16 2.846 -0.608 -1.258
H17 3.367 -2.269 -1.649
H18 3.405 -1.005 -2.911
H19 1.267 -2.836 -0.474
H20 -0.369 -2.774 -1.148
H21 0.927 -0.173 -0.329
H22 -0.136 -0.427 1.959
H23 -0.365 -2.124 1.635
H24 1.697 -1.771 2.983
H25 -1.956 -1.111 -0.132
H26 -1.254 -0.374 -1.575
H27 -2.781 0.316 1.621
H28 -3.102 2.578 2.559
H29 -1.948 4.517 1.541
H30 -0.485 4.179 -0.427
H31 -0.167 1.909 -1.361